Distorted molecules: calculated positions (Å) and forces (kcal/mol/Å, ±0.2); atoms in the order of the SMILES, hydrogens last

**OCOCc1ccncc1**

Energy above the relaxed shape: 38.4 kcal/mol

19
positions, forces
O 0.651 0.117 3.034 -52.5 -6.1 46.0
C -0.186 -0.750 2.239 -19.9 84.8 20.8
O -1.234 0.006 1.640 0.6 12.1 -8.8
C -0.771 1.047 0.709 -4.9 -34.9 -1.6
C -0.168 0.441 -0.563 -92.3 -29.8 19.6
C 1.053 0.810 -0.990 -32.7 -58.4 -65.5
C 1.528 0.264 -2.186 -31.9 -56.3 -42.4
N 0.856 -0.704 -2.917 6.8 58.3 66.5
C -0.370 -1.006 -2.335 25.2 -116.3 -169.1
C -1.022 -0.569 -1.326 19.8 94.5 142.9
H 0.062 0.372 3.837 38.8 -12.3 -47.9
H -0.685 -1.485 2.824 -1.3 -17.6 5.3
H 0.432 -1.024 1.472 38.8 -37.1 -37.3
H 0.002 1.625 1.176 2.7 12.5 10.3
H -1.673 1.638 0.490 10.6 -4.5 2.4
H 1.634 1.516 -0.608 47.4 66.1 52.4
H 2.468 0.565 -2.590 11.1 2.9 -4.1
H -0.871 -1.834 -2.980 17.0 31.1 26.1
H -1.950 -0.965 -0.872 16.6 10.9 -15.5

**O=C(NBr)Nc1ccncc1**

Energy above the relaxed shape: 39.8 kcal/mol

17
positions, forces
O 0.962 2.407 -0.212 -67.4 -37.8 -48.5
C 0.053 1.858 -0.907 50.7 43.3 20.2
N -0.506 2.638 -2.024 90.7 -56.5 62.5
Br -2.091 2.351 -2.634 -80.3 -14.9 -30.5
N -0.400 0.571 -0.769 -25.3 49.2 -68.9
C 0.018 -0.369 0.117 -29.7 -36.6 -4.6
C -0.660 -1.604 0.032 52.5 -32.8 77.3
C -0.305 -2.628 0.949 80.2 162.7 -6.0
N 0.727 -2.323 1.862 -110.6 -197.2 -13.9
C 1.225 -1.215 1.913 98.3 76.5 48.9
C 0.940 -0.204 1.085 27.9 79.1 -24.9
H -0.323 3.563 -1.790 6.3 44.9 6.0
H -1.032 0.273 -1.551 19.3 6.2 31.6
H -1.465 -1.781 -0.564 -45.9 -3.8 -45.1
H -0.816 -3.476 0.945 -36.2 -86.9 9.5
H 2.068 -1.084 2.643 -19.9 1.6 -12.5
H 1.562 0.680 1.140 -10.8 3.0 -1.0

**CP(C)[C@H]1C=CCC[C@H]1c1ccco1**

Energy above the relaxed shape: 14.0 kcal/mol

31
positions, forces
C -2.599 -1.835 -0.368 6.9 -37.6 4.2
P -0.986 -1.086 -0.831 -1.8 -9.2 6.7
C -1.675 0.195 -1.912 -24.3 15.8 2.3
C -0.664 -0.149 0.774 17.4 2.1 -13.1
C -0.824 -1.047 1.951 61.9 -10.2 25.5
C 0.264 -1.534 2.655 -67.8 10.9 -19.0
C 1.651 -1.258 2.340 42.4 12.6 -43.0
C 1.848 -0.572 0.927 -39.8 -2.3 49.1
C 0.755 0.491 0.787 8.5 -15.7 -47.9
C 1.015 1.319 -0.471 -13.6 -11.2 32.4
C 1.836 1.198 -1.539 -36.7 50.1 -2.3
C 1.591 2.329 -2.408 -46.2 7.1 59.6
C 0.614 3.070 -1.759 5.6 -22.3 12.1
O 0.239 2.422 -0.549 16.2 31.4 -42.9
H -2.407 -2.675 0.349 -4.5 14.7 -14.1
H -3.053 -2.289 -1.277 4.2 10.1 14.2
H -3.277 -1.147 0.119 -5.6 6.6 -2.2
H -2.185 -0.246 -2.783 3.6 -0.2 9.4
H -2.386 0.854 -1.369 3.8 -11.4 -6.2
H -0.923 0.852 -2.283 17.2 8.8 -8.8
H -1.374 0.666 0.799 -9.9 5.0 2.8
H -1.798 -1.264 2.301 -18.8 -7.6 4.4
H 0.094 -2.183 3.500 -5.6 -0.1 4.2
H 2.227 -2.181 2.306 1.0 -4.1 5.4
H 2.128 -0.632 3.100 -2.7 -0.1 1.7
H 1.724 -1.288 0.154 -0.5 -17.6 -15.8
H 2.812 -0.144 0.871 23.8 11.3 -2.3
H 0.790 1.121 1.639 2.0 20.3 18.4
H 2.426 0.399 -1.728 42.4 -49.2 -11.1
H 2.002 2.566 -3.337 14.7 4.8 -24.8
H 0.103 4.015 -1.952 6.3 -13.1 1.4

**C#CC/N=C(\COC(C)=O)OC**

Energy above the relaxed shape: 32.1 kcal/mol

23
positions, forces
C 2.671 -1.097 -2.721 10.4 -10.5 -8.3
C 1.968 -0.166 -2.442 20.7 -28.4 5.0
C 1.129 0.834 -1.932 -16.3 65.5 42.5
N -0.250 0.403 -1.658 19.3 -14.0 33.0
C -0.380 -0.291 -0.572 -114.3 46.9 -108.0
C 0.538 -0.849 0.314 104.8 -63.2 -4.9
O 0.144 -0.719 1.602 -19.4 -67.2 53.7
C 0.215 0.455 2.110 -36.9 5.2 100.3
C -0.281 0.566 3.578 -17.6 -34.7 -37.4
O 0.571 1.378 1.504 37.7 90.1 -56.9
O -1.694 -0.673 -0.276 48.6 0.7 37.6
C -2.751 -0.074 -0.977 85.5 19.1 -85.5
H 3.317 -1.876 -3.032 0.6 -2.1 -1.2
H 1.126 1.643 -2.641 -11.6 7.3 -12.3
H 1.542 1.397 -1.006 -6.8 -30.0 -25.8
H 1.609 -0.498 0.165 -32.9 -1.5 1.5
H 0.606 -1.958 0.139 -5.5 21.3 0.4
H -0.177 1.538 3.999 -8.0 20.5 -6.6
H -1.299 0.120 3.609 11.1 17.2 1.8
H 0.288 -0.058 4.207 20.3 -24.0 13.6
H -3.593 -0.461 -0.591 -67.8 -21.0 33.0
H -2.659 1.020 -1.047 -5.4 -7.8 11.3
H -2.595 -0.432 -2.029 -16.7 10.7 13.2